Reaction enthalpies from bond strengths (computed, isolated molecules, 298.15 K, bond dissociation enthalpies in kJ/mol, machine-learned potential, ±2 kJ/mol)

CC(C)CC=NC[N+](=O)[O-] + water (O) -> CC(C)CO + C=NC[N+](=O)[O-]
Broken: C-C in CC(C)CC=NC[N+](=O)[O-] 391, O-H in water (O) 496
Formed: C-O in CC(C)CO 395, C-H in C=NC[N+](=O)[O-] 412
ΔH = 887 - 807 = 80 kJ/mol